Reaction enthalpies from bond strengths (computed, gas phase, 298.15 K, bond dissociation enthalpies in kcal/mol, from a machine-learned potential, ±0.5 kcal/mol)

CNc1cc[nH]c1 + F → CNF + c1cc[nH]c1
Broken: N-C in CNc1cc[nH]c1 102.8, F-H in F 136.3
Formed: N-F in CNF 70.7, C-H in c1cc[nH]c1 119.3
ΔH = 239.1 - 190.0 = 49.1 kcal/mol